## Computed bond strengths of O=Cc1ccc2ccc(F)nc2c1 (gas phase, 298.15 K, from a machine-learned potential, ±2 kJ/mol)

bond	radicals formed	bond dissociation enthalpy (kJ/mol)
C-H	O=[C]c1ccc2ccc(F)nc2c1 + [H]	383
C-C	[CH]=O + Fc1ccc2cc[c]cc2n1	414
C-H	O=Cc1c[c]c2ccc(F)nc2c1 + [H]	473
C-H	O=Cc1ccc2[c]cc(F)nc2c1 + [H]	475
C-H	O=Cc1ccc2c[c]c(F)nc2c1 + [H]	482
C-H	O=Cc1[c]cc2ccc(F)nc2c1 + [H]	482
C-H	O=Cc1[c]c2nc(F)ccc2cc1 + [H]	485
C-F	O=Cc1ccc2cc[c]nc2c1 + [F]	527